Reaction enthalpies from bond strengths, calculated (gas phase, 298.15 K, bond dissociation enthalpies in kJ/mol, from a machine-learned potential, ±2 kJ/mol)

Sc1nc(-c2ccccc2)cs1 + Cl (hydrogen chloride) → Sc1nc(Cl)cs1 + c1ccccc1 (benzene)
Broken: C-C in Sc1nc(-c2ccccc2)cs1 508.2, Cl-H in Cl (hydrogen chloride) 431.1
Formed: C-Cl in Sc1nc(Cl)cs1 404.8, C-H in c1ccccc1 (benzene) 471.0
ΔH = 939.3 - 875.8 = 63.5 kJ/mol

Sc1nc(Br)cs1 + N (ammonia) → Nc1nc(Br)cs1 + S (hydrogen sulfide)
Broken: C-S in Sc1nc(Br)cs1 365.9, N-H in N (ammonia) 448.6
Formed: C-N in Nc1nc(Br)cs1 447.3, S-H in S (hydrogen sulfide) 380.5
ΔH = 814.5 - 827.8 = -13.3 kJ/mol